**Conformers (calculated, gas phase, atoms numbered as in the SMILES, hydrogens last, machine-learned potential, ±0.1 kcal/mol)**

CCO[C@H](NO)c1nc(C#N)nc(Oc2cc(F)ncc2O)n1:

conformer	shape	ΔE (kcal/mol)
1	C1-C2-O3-C4 180°; C2-O3-C4-N5 -149°; O3-C4-N5-O6 78°; C4-N5-O6-H31 -109°; O3-C4-C7-N8 164°; hydrogen bond O22-H···N23 1.94 Å	0.00
2	C1-C2-O3-C4 -179°; C2-O3-C4-N5 -77°; O3-C4-N5-O6 -173°; C4-N5-O6-H31 -124°; O3-C4-C7-N8 -103°	0.63
3	C1-C2-O3-C4 177°; C2-O3-C4-N5 -78°; O3-C4-N5-O6 -176°; C4-N5-O6-H31 -124°; O3-C4-C7-N8 78°	1.29
4	C1-C2-O3-C4 -86°; C2-O3-C4-N5 -82°; O3-C4-N5-O6 -175°; C4-N5-O6-H31 -124°; O3-C4-C7-N8 -100°	2.01
5	C1-C2-O3-C4 162°; C2-O3-C4-N5 60°; O3-C4-N5-O6 -74°; C4-N5-O6-H31 -121°; O3-C4-C7-N8 170°	3.05

CCO[C@H](Nc1c(F)cccc1/N=N/c1cn[nH]n1)C1CC1:

conformer	shape	ΔE (kcal/mol)
1	C1-C2-O3-C4 -176°; C2-O3-C4-N5 -72°; O3-C4-N5-C6 101°; C4-N5-C6-C7 -135°; C11-C12-N13-N14 11°	0.00
2	C1-C2-O3-C4 -172°; C2-O3-C4-N5 -70°; O3-C4-N5-C6 87°; C4-N5-C6-C7 -140°; C11-C12-N13-N14 18°	1.21
3	C1-C2-O3-C4 81°; C2-O3-C4-N5 -142°; O3-C4-N5-C6 70°; C4-N5-C6-C7 60°; C11-C12-N13-N14 2°; hydrogen bond N5-H···N13 2.19 Å	2.32
4	C1-C2-O3-C4 -179°; C2-O3-C4-N5 -73°; O3-C4-N5-C6 165°; C4-N5-C6-C7 137°; C11-C12-N13-N14 -9°	2.77
5	C1-C2-O3-C4 175°; C2-O3-C4-N5 -125°; O3-C4-N5-C6 65°; C4-N5-C6-C7 -88°; C11-C12-N13-N14 6°	6.44

CCO[C@H](Nc1cccc(C#N)c1)N1CCC[C@H](C(F)F)C1:

conformer	shape	ΔE (kcal/mol)
1	C1-C2-O3-C4 -177°; C2-O3-C4-N5 -77°; O3-C4-N5-C6 -178°; C4-N5-C6-C7 -21°; O3-C4-N14-C15 62°; C4 on N14 equatorial; C19 on C18 equatorial	0.00
2	C1-C2-O3-C4 176°; C2-O3-C4-N5 53°; O3-C4-N5-C6 57°; C4-N5-C6-C7 -169°; O3-C4-N14-C15 -46°; C4 on N14 equatorial; C19 on C18 equatorial	0.38
3	C1-C2-O3-C4 174°; C2-O3-C4-N5 -175°; O3-C4-N5-C6 112°; C4-N5-C6-C7 -141°; O3-C4-N14-C15 -170°; C4 on N14 equatorial; C19 on C18 equatorial	0.68
4	C1-C2-O3-C4 175°; C2-O3-C4-N5 -165°; O3-C4-N5-C6 81°; C4-N5-C6-C7 157°; O3-C4-N14-C15 -167°; C4 on N14 equatorial; C19 on C18 equatorial	0.84
5	C1-C2-O3-C4 180°; C2-O3-C4-N5 -67°; O3-C4-N5-C6 129°; C4-N5-C6-C7 -34°; O3-C4-N14-C15 -48°; C4 on N14 equatorial; C19 on C18 equatorial	2.10